Tautomers (calculated, isolated molecules, 298.15 K, ±0.04 eV):

tautomer A	tautomer B	ΔH (A to B) (eV)	ΔG (A to B) (eV)
NNC1CC([N+](=O)[O-])C(C(=O)NC2CCCNCCC2)CCN1	NNC1CC(=[N+]([O-])O)C(C(O)=NC2CCCNCCC2)CCN1	1.085	1.075
NNC1CC([N+](=O)[O-])C(C(=O)NC2CCCNCCC2)CCN1	NNC1CC([N+](=O)[O-])C(C(O)=NC2CCCNCCC2)CCN1	0.701	0.702
NNC1CC([N+](=O)[O-])C(C(=O)NC2CCCNCCC2)CCN1	NNC1CC([N+](=O)[O-])C(=C(O)NC2CCCNCCC2)CCN1	1.198	1.188
NNC1CC([N+](=O)[O-])C(C(=O)NC2CCCNCCC2)CCN1	NNC1CC(=[N+]([O-])O)C(C(=O)NC2CCCNCCC2)CCN1	0.487	0.483
NNC1CCC(C=O)CCC1O	NNC1CCC(=CO)CCC1O	0.346	0.341
NNC1CCC2Nc3nnsc3C12Cl	NNC1CCC2N=C3N=NSC3C21Cl	0.598	0.585
NNC1CCCC(CC(=O)c2cnccc2S(N)(=O)=O)C1	NNC1CCCC(C=C(O)c2cnccc2S(N)(=O)=O)C1	0.527	0.521